Conformers of Nc1ccc(CS)cc1, calculated (isolated molecules, atoms numbered as in the SMILES, hydrogens last, from a machine-learned potential, ±0.1 kcal/mol):

conformer	shape	relative energy (kcal/mol)
1	H10-N1-C2-C3 27°; C4-C5-C6-S7 -74°; C5-C6-S7-H16 -53°	0.00
2	H10-N1-C2-C3 156°; C4-C5-C6-S7 -89°; C5-C6-S7-H16 -180°	0.39